Calculated bond lengths and angles (isolated molecules, atoms numbered as in the SMILES, hydrogens last)

**O=C(Cc1ccncc1)CC(F)F**

bond: length (Å)
O1=C2: 1.209
C2-C3: 1.514
C3-C4: 1.507
C4:C5: 1.393
C5:C6: 1.389
C6:N7: 1.336
N7:C8: 1.334
C8:C9: 1.391
C2-C10: 1.520
C10-C11: 1.507
C11-F12: 1.364
C11-F13: 1.354
C9:C4: 1.390

angle: value (degrees)
O1-C2-C3: 122.4
O1-C2-C10: 120.3
C3-C2-C10: 117.3
C2-C3-C4: 110.6
C3-C4-C5: 120.5
C3-C4-C9: 122.0
C5-C4-C9: 117.5
C4-C5-C6: 119.1
C5-C6-N7: 123.8
C6-N7-C8: 116.7
N7-C8-C9: 123.8
C8-C9-C4: 119.1
C2-C10-C11: 109.0
C10-C11-F12: 109.4

**N/C=C(/C(N)=O)C1CC1**

bond: length (Å)
N1-C2: 1.365
C2=C3: 1.350
C3-C4: 1.482
C4-N5: 1.365
C4=O6: 1.223
C3-C7: 1.487
C7-C8: 1.512
C8-C9: 1.498
C9-C7: 1.511

angle: value (degrees)
N1-C2-C3: 125.9
C2-C3-C4: 115.6
C2-C3-C7: 122.0
C4-C3-C7: 122.2
C3-C4-N5: 115.5
C3-C4-O6: 123.5
N5-C4-O6: 121.0
C3-C7-C8: 119.5
C3-C7-C9: 120.4
C8-C7-C9: 59.4
C7-C8-C9: 60.2
C8-C9-C7: 60.3